**Calculated bond strengths (gas phase, 298.15 K, some bonds left out, machine-learned potential, ±0.5 kcal/mol)**

NCCC(=O)CC=O

bond  radicals formed                          bond dissociation enthalpy (kcal/mol)
N-H   [NH]CCC(=O)CC=O + hydrogen atom ([H])    101.2
C-H   NC[CH]C(=O)CC=O + hydrogen atom ([H])    93.4
C-H   N[CH]CC(=O)CC=O + hydrogen atom ([H])    91.7
C-H   NCCC(=O)[CH]C=O + hydrogen atom ([H])    91.4
C-H   NCCC(=O)C[C]=O + hydrogen atom ([H])     89.3
C-N   amino radical ([NH2]) + [CH2]CC(=O)CC=O  87.0
C-C   [CH2]CN + O=[C]CC=O                      86.4
C-C   [CH2]N + [CH2]C(=O)CC=O                  78.1
C-C   [CH2]C(=O)CCN + formyl radical ([CH]=O)  76.3
C-C   NCC[C]=O + [CH2]C=O                      75.9

NCCC(=O)CCN

bond  radicals formed                         bond dissociation enthalpy (kcal/mol)
N-H   [NH]CCC(=O)CCN + hydrogen atom ([H])    100.8
C-H   NC[CH]C(=O)CCN + hydrogen atom ([H])    94.0
C-H   N[CH]CC(=O)CCN + hydrogen atom ([H])    92.1
C-N   amino radical ([NH2]) + [CH2]CC(=O)CCN  86.9
C-C   [CH2]CN + NCC[C]=O                      86.1
C-C   [CH2]N + [CH2]C(=O)CCN                  78.3

NCCC(=O)CN

bond  radicals formed                        bond dissociation enthalpy (kcal/mol)
N-H   [NH]CCC(=O)CN + hydrogen atom ([H])    100.7
N-H   [NH]CC(=O)CCN + hydrogen atom ([H])    100.3
C-H   NC[CH]C(=O)CN + hydrogen atom ([H])    93.6
C-H   N[CH]CC(=O)CN + hydrogen atom ([H])    91.9
C-N   amino radical ([NH2]) + [CH2]CC(=O)CN  86.9
C-C   [CH2]CN + NC[C]=O                      85.2
C-N   [CH2]C(=O)CCN + amino radical ([NH2])  80.6
C-C   [CH2]N + [CH2]C(=O)CN                  78.2
C-C   NCC[C]=O + [CH2]N                      77.7
C-H   N[CH]C(=O)CCN + hydrogen atom ([H])    77.3

O=C(CCO)CCCO

bond  radicals formed                            bond dissociation enthalpy (kcal/mol)
O-H   [O]CCC(=O)CCCO + hydrogen atom ([H])       107.5
O-H   [O]CCCC(=O)CCO + hydrogen atom ([H])       104.8
C-H   O=C(C[CH]CO)CCO + hydrogen atom ([H])      99.7
C-O   [CH2]CC(=O)CCCO + hydroxyl radical ([OH])  96.3
C-O   [CH2]CCC(=O)CCO + hydroxyl radical ([OH])  95.1
C-H   O=C(C[CH]O)CCCO + hydrogen atom ([H])      94.2
C-H   O=C([CH]CO)CCCO + hydrogen atom ([H])      94.1
C-H   O=C(CCO)CC[CH]O + hydrogen atom ([H])      92.7
C-H   O=C([CH]CCO)CCO + hydrogen atom ([H])      92.3
C-C   [CH2]CC(=O)CCO + [CH2]O                    87.4
C-C   O=[C]CCCO + [CH2]CO                        86.6
C-C   O=[C]CCO + [CH2]CCO                        86.2
C-C   [CH2]C(=O)CCO + [CH2]CO                    85.0
C-C   [CH2]C(=O)CCCO + [CH2]O                    83.8

O=C(CCO)CCCl

bond  radicals formed                            bond dissociation enthalpy (kcal/mol)
O-H   [O]CCC(=O)CCCl + hydrogen atom ([H])       107.7
C-H   O=C(C[CH]Cl)CCO + hydrogen atom ([H])      98.0
C-O   [CH2]CC(=O)CCCl + hydroxyl radical ([OH])  96.1
C-H   O=C(C[CH]O)CCCl + hydrogen atom ([H])      94.8
C-H   O=C([CH]CO)CCCl + hydrogen atom ([H])      94.0
C-H   O=C([CH]CCl)CCO + hydrogen atom ([H])      93.1
C-C   O=[C]CCCl + [CH2]CO                        86.8
C-Cl  [CH2]CC(=O)CCO + chlorine atom ([Cl])      84.2
C-C   O=[C]CCO + [CH2]CCl                        84.2
C-C   [CH2]C(=O)CCCl + [CH2]O                    83.0
C-C   [CH2]C(=O)CCO + [CH2]Cl                    82.5

O=C(CCl)CC1CC1

bond  radicals formed                          bond dissociation enthalpy (kcal/mol)
C-H   O=C(CCl)CC1[CH]C1 + hydrogen atom ([H])  108.9
C-H   O=C(CCl)C[C]1CC1 + hydrogen atom ([H])   106.4
C-C   [CH2]C(=O)CCl + [CH]1CC1                 92.1
C-H   O=C([CH]Cl)CC1CC1 + hydrogen atom ([H])  90.7
C-H   O=C([CH]C1CC1)CCl + hydrogen atom ([H])  86.8
C-C   O=[C]CCl + [CH2]C1CC1                    81.0
C-C   O=[C]CC1CC1 + [CH2]Cl                    79.6
C-Cl  [CH2]C(=O)CC1CC1 + chlorine atom ([Cl])  76.3

O=C(CCl)COO

bond  radicals formed                         bond dissociation enthalpy (kcal/mol)
C-H   O=C([CH]Cl)COO + hydrogen atom ([H])    89.3
O-H   [O]OCC(=O)CCl + hydrogen atom ([H])     88.8
C-C   O=[C]COO + [CH2]Cl                      80.1
C-Cl  [CH2]C(=O)COO + chlorine atom ([Cl])    75.3
C-O   [CH2]C(=O)CCl + [O]O                    62.8
O-O   [O]CC(=O)CCl + hydroxyl radical ([OH])  45.4

O=C(CCl)C[N+](=O)[O-]

bond  radicals formed                                 bond dissociation enthalpy (kcal/mol)
C-H   O=C([CH][N+](=O)[O-])CCl + hydrogen atom ([H])  95.9
C-H   O=C([CH]Cl)C[N+](=O)[O-] + hydrogen atom ([H])  89.7
C-C   O=[C]C[N+](=O)[O-] + [CH2]Cl                    80.8
C-C   O=[C]CCl + [CH2][N+](=O)[O-]                    79.4
C-Cl  [CH2]C(=O)C[N+](=O)[O-] + chlorine atom ([Cl])  74.5
C-N   [CH2]C(=O)CCl + O=[N+][O-]                      49.9